Enthalpies of isomers (calculated, gas phase, 298.15 K, ±0.3 kcal/mol)

C8H10O2:

{"isomer": "CC#C[C@@H]1CC[C@H](O)C1=O", "delta_h_relative_to_the_lowest_isomer_listed_kcal_per_mol": 0.7}
{"isomer": "CC#C[C@@H]1CC[C@@H](O)C1=O", "delta_h_relative_to_the_lowest_isomer_listed_kcal_per_mol": 0.0}

C14H17N3O3S:

{"isomer": "CC(=O)Nc1cc(NC(=O)[C@@H]2CC[C@H](C(C)=O)S2)ccn1", "delta_h_relative_to_the_lowest_isomer_listed_kcal_per_mol": 0.0}
{"isomer": "CC(=O)Nc1cc(NC(=O)[C@@H]2CC[C@@H](C(C)=O)S2)ccn1", "delta_h_relative_to_the_lowest_isomer_listed_kcal_per_mol": 0.2}